Conformers (calculated, gas phase, atoms numbered as in the SMILES, hydrogens last, machine-learned potential, ±0.004 eV)

**CC(C)(C)[C@@H](N)CCCO**

conformer: shape | ΔE (eV)
1: C1-C2-C5-N6 168°; C2-C5-N6-H21 65°; C2-C5-C7-C8 151°; C5-C7-C8-C9 72°; C7-C8-C9-O10 -73°; hydrogen bond O10-H···N6 1.87 Å | 0.000
2: C1-C2-C5-N6 170°; C2-C5-N6-H21 53°; C2-C5-C7-C8 145°; C5-C7-C8-C9 51°; C7-C8-C9-O10 52°; hydrogen bond O10-H···N6 2.01 Å | 0.030
3: C1-C2-C5-N6 74°; C2-C5-N6-H21 -51°; C2-C5-C7-C8 -60°; C5-C7-C8-C9 -70°; C7-C8-C9-O10 76°; hydrogen bond O10-H···N6 1.88 Å | 0.121
4: C1-C2-C5-N6 51°; C2-C5-N6-H21 59°; C2-C5-C7-C8 162°; C5-C7-C8-C9 176°; C7-C8-C9-O10 61° | 0.144
5: C1-C2-C5-N6 -69°; C2-C5-N6-H21 59°; C2-C5-C7-C8 161°; C5-C7-C8-C9 170°; C7-C8-C9-O10 -63° | 0.148

**CC(C)(C)[C@@H](N)CCO**

1: C1-C2-C5-N6 -67°; C2-C5-N6-H20 58°; C2-C5-C7-C8 168°; C5-C7-C8-O9 69°; C7-C8-O9-H26 -44°; hydrogen bond O9-H···N6 1.96 Å | 0.000
2: C1-C2-C5-N6 61°; C2-C5-N6-H20 -51°; C2-C5-C7-C8 -168°; C5-C7-C8-O9 -46°; C7-C8-O9-H26 70°; hydrogen bond O9-H···N6 2.25 Å | 0.081
3: C1-C2-C5-N6 -169°; C2-C5-N6-H20 -169°; C2-C5-C7-C8 -61°; C5-C7-C8-O9 -57°; C7-C8-O9-H26 33°; hydrogen bond O9-H···N6 1.97 Å | 0.124
4: C1-C2-C5-N6 -55°; C2-C5-N6-H20 -149°; C2-C5-C7-C8 -164°; C5-C7-C8-O9 78°; C7-C8-O9-H26 -44°; hydrogen bond O9-H···N6 2.03 Å | 0.130
5: C1-C2-C5-N6 -66°; C2-C5-N6-H20 -69°; C2-C5-C7-C8 166°; C5-C7-C8-O9 -59°; C7-C8-O9-H26 -61° | 0.159

**CC(C)(C)[C@@H](N)Cc1cccs1**

1: C1-C2-C5-N6 54°; C2-C5-N6-H23 173°; C2-C5-C7-C8 173°; C5-C7-C8-C9 106° | 0.000
2: C1-C2-C5-N6 -178°; C2-C5-N6-H23 74°; C2-C5-C7-C8 180°; C5-C7-C8-C9 108° | 0.043
3: C1-C2-C5-N6 -52°; C2-C5-N6-H23 72°; C2-C5-C7-C8 -63°; C5-C7-C8-C9 113° | 0.102
4: C1-C2-C5-N6 -71°; C2-C5-N6-H23 176°; C2-C5-C7-C8 66°; C5-C7-C8-C9 -121° | 0.111
5: C1-C2-C5-N6 -68°; C2-C5-N6-H23 -63°; C2-C5-C7-C8 158°; C5-C7-C8-C9 82° | 0.116

**CC(C)(C)C[C@@H](N)Br**

1: C1-C2-C5-C6 46°; C2-C5-C6-N7 65°; C5-C6-N7-H21 54° | 0.000
2: C1-C2-C5-C6 178°; C2-C5-C6-N7 142°; C5-C6-N7-H21 53° | 0.060
3: C1-C2-C5-C6 -49°; C2-C5-C6-N7 -46°; C5-C6-N7-H21 62° | 0.157
4: C1-C2-C5-C6 58°; C2-C5-C6-N7 154°; C5-C6-N7-H21 -57° | 0.264

**CC(C)(C)C[C@@H](N)C(C)(C)C**

1: C1-C2-C5-C6 69°; C2-C5-C6-N7 96°; C5-C6-N7-H24 -163°; C5-C6-C8-C9 -174° | 0.000
2: C1-C2-C5-C6 -55°; C2-C5-C6-N7 89°; C5-C6-N7-H24 -178°; C5-C6-C8-C9 65° | 0.027
3: C1-C2-C5-C6 -173°; C2-C5-C6-N7 93°; C5-C6-N7-H24 56°; C5-C6-C8-C9 62° | 0.054
4: C1-C2-C5-C6 169°; C2-C5-C6-N7 69°; C5-C6-N7-H24 36°; C5-C6-C8-C9 -66° | 0.104

**CC(C)(C)C[C@@H](N)CC#N**

1: C1-C2-C5-C6 163°; C2-C5-C6-N7 62°; C5-C6-N7-H23 176°; C5-C6-C8-C9 -179° | 0.000
2: C1-C2-C5-C6 162°; C2-C5-C6-N7 61°; C5-C6-N7-H23 59°; C5-C6-C8-C9 -65° | 0.006
3: C1-C2-C5-C6 -173°; C2-C5-C6-N7 92°; C5-C6-N7-H23 -52°; C5-C6-C8-C9 67° | 0.009
4: C1-C2-C5-C6 -67°; C2-C5-C6-N7 145°; C5-C6-N7-H23 -178°; C5-C6-C8-C9 177° | 0.021
5: C1-C2-C5-C6 -53°; C2-C5-C6-N7 88°; C5-C6-N7-H23 -63°; C5-C6-C8-C9 61° | 0.039